Calculated conformers (gas phase, atoms numbered as in the SMILES, hydrogens last, ±0.1 kcal/mol)

CC(=O)OCBCl:

conformer	shape	ΔE (kcal/mol)
1	C1-C2-O4-C5 178°; C2-O4-C5-B6 171°; O4-C5-B6-Cl7 -4°	0.00
2	C1-C2-O4-C5 -179°; C2-O4-C5-B6 -179°; O4-C5-B6-Cl7 -179°	0.19

13
CC(=O)OCBCl conformer 1, 0.00 kcal/mol
C 1.435 -1.626 0.902
C 0.419 -0.528 0.988
O -0.040 -0.075 2.004
O 0.058 -0.108 -0.242
C -0.943 0.911 -0.263
B -1.164 1.517 -1.679
Cl -0.209 1.049 -3.048
H 0.939 -2.540 0.579
H 1.879 -1.783 1.878
H 2.195 -1.383 0.165
H -1.888 0.515 0.123
H -0.676 1.715 0.432
H -2.005 2.337 -1.839

13
CC(=O)OCBCl conformer 2, 0.19 kcal/mol
C 1.279 1.179 -1.641
C 0.828 -0.033 -0.883
O 1.239 -1.153 -1.038
O -0.110 0.291 0.031
C -0.578 -0.808 0.827
B -1.679 -0.327 1.819
Cl -2.357 -1.508 2.906
H 1.848 1.824 -0.974
H 0.419 1.743 -1.994
H 1.903 0.872 -2.472
H 0.259 -1.265 1.362
H -0.966 -1.599 0.179
H -2.084 0.784 1.877

COC(=O)c1cccc(NC(C)=O)n1:

conformer	shape	ΔE (kcal/mol)
1	C1-O2-C3-O4 0°; O2-C3-C5-C6 -180°; C8-C9-N10-C11 1°; C9-N10-C11-C12 178°	0.00
2	C1-O2-C3-O4 0°; O2-C3-C5-C6 0°; C8-C9-N10-C11 1°; C9-N10-C11-C12 178°	0.81
3	C1-O2-C3-O4 0°; O2-C3-C5-C6 -180°; C8-C9-N10-C11 180°; C9-N10-C11-C12 0°	3.35
4	C1-O2-C3-O4 0°; O2-C3-C5-C6 1°; C8-C9-N10-C11 179°; C9-N10-C11-C12 0°	4.19
5	C1-O2-C3-O4 0°; O2-C3-C5-C6 180°; C8-C9-N10-C11 -2°; C9-N10-C11-C12 1°	5.17

FC(F)c1cncc(OCC2NCCN2)n1:

conformer	shape	ΔE (kcal/mol)
1	F1-C2-C4-C5 -109°; C7-C8-O9-C10 171°; C8-O9-C10-C11 -89°; O9-C10-C11-N12 -63°	0.00
2	F1-C2-C4-C5 -62°; C7-C8-O9-C10 179°; C8-O9-C10-C11 -177°; O9-C10-C11-N12 63°	0.21
3	F1-C2-C4-C5 27°; C7-C8-O9-C10 -178°; C8-O9-C10-C11 177°; O9-C10-C11-N12 -63°	0.50
4	F1-C2-C4-C5 -53°; C7-C8-O9-C10 -180°; C8-O9-C10-C11 -178°; O9-C10-C11-N12 174°	0.69
5	F1-C2-C4-C5 14°; C7-C8-O9-C10 -178°; C8-O9-C10-C11 -83°; O9-C10-C11-N12 -176°	0.84

C=C/C=C/[C@H](C=O)c1ccc(OC)cc1:

conformer	shape	ΔE (kcal/mol)
1	C1-C2-C3-C4 -180°; C3-C4-C5-C6 137°; C4-C5-C6-O7 -2°; C4-C5-C8-C9 -109°; C10-C11-O12-C13 -180°	0.00
2	C1-C2-C3-C4 180°; C3-C4-C5-C6 -123°; C4-C5-C6-O7 -10°; C4-C5-C8-C9 -105°; C10-C11-O12-C13 -180°	0.48
3	C1-C2-C3-C4 180°; C3-C4-C5-C6 -124°; C4-C5-C6-O7 -9°; C4-C5-C8-C9 -108°; C10-C11-O12-C13 0°	0.51
4	C1-C2-C3-C4 180°; C3-C4-C5-C6 -116°; C4-C5-C6-O7 124°; C4-C5-C8-C9 -18°; C10-C11-O12-C13 0°	0.63

FCc1cc(S)[nH]n1:

conformer	shape	ΔE (kcal/mol)
1	F1-C2-C3-C4 -64°; C4-C5-S6-H12 95°	0.00
2	F1-C2-C3-C4 67°; C4-C5-S6-H12 94°	0.09

13
FCc1cc(S)[nH]n1 conformer 1, 0.00 kcal/mol
F -0.937 -2.005 1.892
C -0.046 -2.067 0.825
C 0.150 -0.715 0.241
C -0.789 0.113 -0.405
C -0.084 1.249 -0.735
S -0.542 2.701 -1.599
N 1.185 1.043 -0.301
N 1.350 -0.138 0.301
H -0.468 -2.760 0.100
H 0.904 -2.445 1.194
H -1.830 -0.077 -0.594
H -0.856 3.431 -0.521
H 1.962 1.671 -0.400

13
FCc1cc(S)[nH]n1 conformer 2, 0.09 kcal/mol
F -2.949 0.215 0.423
C -2.093 0.354 -0.664
C -0.678 0.274 -0.220
C 0.015 -0.828 0.319
C 1.285 -0.354 0.564
S 2.694 -1.099 1.287
N 1.282 0.948 0.180
N 0.102 1.352 -0.299
H -2.278 1.322 -1.123
H -2.337 -0.444 -1.364
H -0.351 -1.819 0.514
H 3.256 -1.512 0.144
H 2.051 1.591 0.238

C#CCOC(=O)OC[C@H]1CO1:

conformer	shape	ΔE (kcal/mol)
1	C2-C3-O4-C5 80°; C3-O4-C5-O6 4°; O4-C5-O7-C8 178°; C5-O7-C8-C9 -84°; O7-C8-C9-C10 101°	0.00
2	C2-C3-O4-C5 -80°; C3-O4-C5-O6 -3°; O4-C5-O7-C8 180°; C5-O7-C8-C9 -79°; O7-C8-C9-C10 -147°	0.23
3	C2-C3-O4-C5 -81°; C3-O4-C5-O6 -5°; O4-C5-O7-C8 179°; C5-O7-C8-C9 77°; O7-C8-C9-C10 85°	0.40
4	C2-C3-O4-C5 179°; C3-O4-C5-O6 0°; O4-C5-O7-C8 -180°; C5-O7-C8-C9 -79°; O7-C8-C9-C10 -148°	0.44
5	C2-C3-O4-C5 177°; C3-O4-C5-O6 0°; O4-C5-O7-C8 179°; C5-O7-C8-C9 179°; O7-C8-C9-C10 -152°	0.64

19
C#CCOC(=O)OC[C@H]1CO1 conformer 1, 0.00 kcal/mol
C -2.417 0.483 2.736
C -1.618 -0.402 2.574
C -0.661 -1.488 2.383
O -0.484 -1.798 0.995
C 0.335 -0.962 0.349
O 0.956 -0.062 0.847
O 0.347 -1.322 -0.932
C 1.158 -0.499 -1.785
C 0.392 0.712 -2.229
C 0.610 2.006 -1.591
O 1.196 1.702 -2.865
H -3.118 1.268 2.877
H 0.298 -1.228 2.825
H -1.035 -2.405 2.826
H 2.069 -0.202 -1.271
H 1.399 -1.133 -2.634
H -0.558 0.516 -2.714
H -0.174 2.750 -1.623
H 1.306 2.065 -0.767

19
C#CCOC(=O)OC[C@H]1CO1 conformer 2, 0.23 kcal/mol
C -2.065 1.108 -3.844
C -0.979 1.163 -3.328
C 0.344 1.228 -2.714
O 0.616 0.070 -1.914
C 0.059 0.102 -0.700
O -0.575 1.014 -0.238
O 0.339 -1.048 -0.095
C -0.188 -1.162 1.237
C 0.647 -0.417 2.226
C 0.786 -0.930 3.587
O 1.846 -1.070 2.642
H -3.026 1.060 -4.293
H 1.117 1.224 -3.476
H 0.433 2.124 -2.104
H -1.213 -0.796 1.249
H -0.159 -2.226 1.454
H 0.750 0.648 2.058
H 0.977 -0.238 4.396
H 0.292 -1.855 3.858

19
C#CCOC(=O)OC[C@H]1CO1 conformer 3, 0.40 kcal/mol
C -3.224 0.209 -2.049
C -2.108 0.535 -2.359
C -0.754 0.918 -2.750
O 0.233 0.139 -2.062
C 0.490 0.556 -0.818
O 0.038 1.540 -0.297
O 1.341 -0.307 -0.269
C 1.740 0.022 1.072
C 0.660 -0.308 2.060
C 0.562 -1.663 2.595
O 1.146 -0.609 3.368
H -4.209 -0.075 -1.773
H -0.589 0.708 -3.802
H -0.588 1.975 -2.554
H 2.612 -0.594 1.269
H 2.007 1.075 1.122
H -0.224 0.316 2.035
H 1.259 -2.416 2.249
H -0.390 -2.021 2.962

19
C#CCOC(=O)OC[C@H]1CO1 conformer 4, 0.44 kcal/mol
C 1.749 3.748 -3.005
C 1.082 3.203 -2.164
C 0.268 2.579 -1.132
O 0.353 1.155 -1.302
C -0.343 0.477 -0.390
O -0.994 0.963 0.499
O -0.194 -0.820 -0.638
C -0.895 -1.684 0.271
C -0.157 -1.840 1.561
C -0.242 -3.102 2.292
O 0.929 -2.765 1.548
H 2.340 4.222 -3.749
H 0.626 2.846 -0.140
H -0.771 2.890 -1.214
H -1.893 -1.287 0.448
H -0.949 -2.640 -0.242
H 0.035 -0.928 2.114
H -0.122 -3.101 3.367
H -0.824 -3.916 1.877